Reaction thermochemistry, computed (isolated molecules, 298.15 K, ±3 kJ/mol)

{"reaction": "CCc1cc(S)c(C(C)(C)C)o1 + ClCl -> CCc1cc(S)c(C(C)(C)CCl)o1 + Cl", "type": "chlorination of a saturated carbon", "reaction_enthalpy_kj_per_mol": -118, "gibbs_energy_of_reaction_kj_per_mol": -117}
{"reaction": "CCc1cc(S)c(C(C)(C)C)o1 + C -> CC(C)C + CCc1cc(S)c(C)o1", "type": "exchange of groups with methane", "reaction_enthalpy_kj_per_mol": 9, "gibbs_energy_of_reaction_kj_per_mol": -1}
{"reaction": "CCc1cc(S)c(C(C)(C)C)o1 + C -> CC + Cc1cc(S)c(C(C)(C)C)o1", "type": "exchange of groups with methane", "reaction_enthalpy_kj_per_mol": 11, "gibbs_energy_of_reaction_kj_per_mol": 7}
{"reaction": "CCc1cc(S)c(C(C)(C)C)o1 + ClCl -> CC(Cl)c1cc(S)c(C(C)(C)C)o1 + Cl", "type": "chlorination of a saturated carbon", "reaction_enthalpy_kj_per_mol": -122, "gibbs_energy_of_reaction_kj_per_mol": -119}
{"reaction": "CCc1cc(S)c(C(C)(C)C)o1 + ClCl -> CCc1oc(C(C)(C)C)c(S)c1Cl + Cl", "type": "chlorination of the aromatic ring", "reaction_enthalpy_kj_per_mol": -117, "gibbs_energy_of_reaction_kj_per_mol": -115}
{"reaction": "CCc1cc(S)c(C(C)(C)C)o1 + O[N+](=O)[O-] -> CCc1oc(C(C)(C)C)c(S)c1[N+](=O)[O-] + O", "type": "nitration of the aromatic ring with nitric acid", "reaction_enthalpy_kj_per_mol": -119, "gibbs_energy_of_reaction_kj_per_mol": -111}
{"reaction": "Nc1cc(C(=O)O)on1 + CN -> CNC(=O)c1cc(N)no1 + O", "type": "condensation of the acid with methylamine", "reaction_enthalpy_kj_per_mol": -46, "gibbs_energy_of_reaction_kj_per_mol": -44}
{"reaction": "Nc1cc(C(=O)O)on1 + O[N+](=O)[O-] -> Nc1noc(C(=O)O)c1[N+](=O)[O-] + O", "type": "nitration of the aromatic ring with nitric acid", "reaction_enthalpy_kj_per_mol": -93, "gibbs_energy_of_reaction_kj_per_mol": -84}
{"reaction": "Nc1cc(C(=O)O)on1 -> Nc1ccon1 + O=C=O", "type": "loss of carbon dioxide", "reaction_enthalpy_kj_per_mol": -33, "gibbs_energy_of_reaction_kj_per_mol": -77}
{"reaction": "Nc1cc(C(=O)O)on1 + CO -> COC(=O)c1cc(N)no1 + O", "type": "esterification with methanol", "reaction_enthalpy_kj_per_mol": -23, "gibbs_energy_of_reaction_kj_per_mol": -18}
{"reaction": "Nc1cc(C(=O)O)on1 + ClCl -> Nc1noc(C(=O)O)c1Cl + Cl", "type": "chlorination of the aromatic ring", "reaction_enthalpy_kj_per_mol": -102, "gibbs_energy_of_reaction_kj_per_mol": -100}
{"reaction": "Nc1cc(C(=O)O)on1 + C -> Cc1cc(N)no1 + O=CO", "type": "exchange of groups with methane", "reaction_enthalpy_kj_per_mol": 11, "gibbs_energy_of_reaction_kj_per_mol": 1}
{"reaction": "C#CC1CCN(C(C)(C)C)CC1 + [H][H] -> C=CC1CCN(C(C)(C)C)CC1", "type": "hydrogenation of the C#C bond to C=C", "reaction_enthalpy_kj_per_mol": -168, "gibbs_energy_of_reaction_kj_per_mol": -131}
{"reaction": "C#CC1CCN(C(C)(C)C)CC1 + ClCl -> C#CC1CCN(C(C)(C)C)CC1Cl + Cl", "type": "chlorination of a saturated carbon", "reaction_enthalpy_kj_per_mol": -129, "gibbs_energy_of_reaction_kj_per_mol": -127}
{"reaction": "C#CC1CCN(C(C)(C)C)CC1 + C -> C#CC1CCN(C(C)C)CC1 + CC", "type": "exchange of groups with methane", "reaction_enthalpy_kj_per_mol": 14, "gibbs_energy_of_reaction_kj_per_mol": 8}
{"reaction": "CS(=O)C=C(O)C[SiH3] + ClCl -> CS(=O)C=C(O)C([SiH3])Cl + Cl", "type": "chlorination of a saturated carbon", "reaction_enthalpy_kj_per_mol": -107, "gibbs_energy_of_reaction_kj_per_mol": -103}
{"reaction": "CS(=O)C=C(O)C[SiH3] + Cl -> CS(=O)CC(O)(Cl)C[SiH3]", "type": "addition of hydrogen chloride to the C=C bond", "reaction_enthalpy_kj_per_mol": -43, "gibbs_energy_of_reaction_kj_per_mol": 4}
{"reaction": "CS(=O)C=C(O)C[SiH3] + C -> CC(O)=CS(C)=O + C[SiH3]", "type": "exchange of groups with methane", "reaction_enthalpy_kj_per_mol": 3, "gibbs_energy_of_reaction_kj_per_mol": -2}
{"reaction": "CS(=O)C=C(O)C[SiH3] + C -> CC[SiH3] + CS(=O)C=CO", "type": "exchange of groups with methane", "reaction_enthalpy_kj_per_mol": 44, "gibbs_energy_of_reaction_kj_per_mol": 35}
{"reaction": "CS(=O)C=C(O)C[SiH3] + Cl -> CS(=O)C(Cl)C(O)C[SiH3]", "type": "addition of hydrogen chloride to the C=C bond", "reaction_enthalpy_kj_per_mol": -5, "gibbs_energy_of_reaction_kj_per_mol": 41}
{"reaction": "CS(=O)C=C(O)C[SiH3] + O -> CS(=O)CC(O)(O)C[SiH3]", "type": "addition of water to the C=C bond", "reaction_enthalpy_kj_per_mol": -49, "gibbs_energy_of_reaction_kj_per_mol": 1}
{"reaction": "CS(=O)C=C(O)C[SiH3] + O -> CS(=O)C(O)C(O)C[SiH3]", "type": "addition of water to the C=C bond", "reaction_enthalpy_kj_per_mol": -15, "gibbs_energy_of_reaction_kj_per_mol": 35}
{"reaction": "CS(=O)C=C(O)C[SiH3] + [H][H] -> CS(=O)CC(O)C[SiH3]", "type": "hydrogenation of the C=C bond", "reaction_enthalpy_kj_per_mol": -81, "gibbs_energy_of_reaction_kj_per_mol": -44}
{"reaction": "O=C=NCc1ccc([N+](=O)[O-])cc1 + ClCl -> O=C=NC(Cl)c1ccc([N+](=O)[O-])cc1 + Cl", "type": "chlorination of a saturated carbon", "reaction_enthalpy_kj_per_mol": -119, "gibbs_energy_of_reaction_kj_per_mol": -115}
{"reaction": "O=C=NCc1ccc([N+](=O)[O-])cc1 + 3 [H][H] -> Nc1ccc(CN=C=O)cc1 + 2 O", "type": "reduction of the nitro group with hydrogen", "reaction_enthalpy_kj_per_mol": -463, "gibbs_energy_of_reaction_kj_per_mol": -450}
{"reaction": "O=C=NCc1ccc([N+](=O)[O-])cc1 + O[N+](=O)[O-] -> O=C=NCc1ccc([N+](=O)[O-])cc1[N+](=O)[O-] + O", "type": "nitration of the aromatic ring with nitric acid", "reaction_enthalpy_kj_per_mol": -108, "gibbs_energy_of_reaction_kj_per_mol": -99}
{"reaction": "O=C=NCc1ccc([N+](=O)[O-])cc1 + C -> CN=C=O + Cc1ccc([N+](=O)[O-])cc1", "type": "exchange of groups with methane", "reaction_enthalpy_kj_per_mol": 7, "gibbs_energy_of_reaction_kj_per_mol": -6}
{"reaction": "O=C=NCc1ccc([N+](=O)[O-])cc1 + O[N+](=O)[O-] -> O=C=NCc1ccc([N+](=O)[O-])c([N+](=O)[O-])c1 + O", "type": "nitration of the aromatic ring with nitric acid", "reaction_enthalpy_kj_per_mol": -76, "gibbs_energy_of_reaction_kj_per_mol": -69}
{"reaction": "O=C=NCc1ccc([N+](=O)[O-])cc1 + ClCl -> O=C=NCc1ccc([N+](=O)[O-])c(Cl)c1 + Cl", "type": "chlorination of the aromatic ring", "reaction_enthalpy_kj_per_mol": -91, "gibbs_energy_of_reaction_kj_per_mol": -89}
{"reaction": "O=C=NCc1ccc([N+](=O)[O-])cc1 + ClCl -> O=C=NCc1ccc([N+](=O)[O-])cc1Cl + Cl", "type": "chlorination of the aromatic ring", "reaction_enthalpy_kj_per_mol": -121, "gibbs_energy_of_reaction_kj_per_mol": -118}
{"reaction": "CC(C)(C)c1ccccc1C1CC1 + [H][H] -> CC(C)c1ccccc1C(C)(C)C", "type": "opening of the three-membered ring with hydrogen", "reaction_enthalpy_kj_per_mol": -153, "gibbs_energy_of_reaction_kj_per_mol": -120}
{"reaction": "CC(C)(C)c1ccccc1C1CC1 + ClCl -> CC(C)(C)c1cccc(Cl)c1C1CC1 + Cl", "type": "chlorination of the aromatic ring", "reaction_enthalpy_kj_per_mol": -106, "gibbs_energy_of_reaction_kj_per_mol": -103}
{"reaction": "CC(C)(C)c1ccccc1C1CC1 + C -> CC + CC(C)c1ccccc1C1CC1", "type": "exchange of groups with methane", "reaction_enthalpy_kj_per_mol": -4, "gibbs_energy_of_reaction_kj_per_mol": -13}
{"reaction": "CC(C)(C)c1ccccc1C1CC1 + O[N+](=O)[O-] -> CC(C)(C)c1cc([N+](=O)[O-])ccc1C1CC1 + O", "type": "nitration of the aromatic ring with nitric acid", "reaction_enthalpy_kj_per_mol": -135, "gibbs_energy_of_reaction_kj_per_mol": -129}
{"reaction": "CC(C)(C)c1ccccc1C1CC1 + [H][H] -> CCCc1ccccc1C(C)(C)C", "type": "opening of the three-membered ring with hydrogen", "reaction_enthalpy_kj_per_mol": -152, "gibbs_energy_of_reaction_kj_per_mol": -119}
{"reaction": "CC(C)(C)c1ccccc1C1CC1 + ClCl -> CC(C)(CCl)c1ccccc1C1CC1 + Cl", "type": "chlorination of a saturated carbon", "reaction_enthalpy_kj_per_mol": -121, "gibbs_energy_of_reaction_kj_per_mol": -118}
{"reaction": "CC(C)(C)c1ccccc1C1CC1 + ClCl -> CC(C)(C)c1ccccc1C1(Cl)CC1 + Cl", "type": "chlorination of a saturated carbon", "reaction_enthalpy_kj_per_mol": -111, "gibbs_energy_of_reaction_kj_per_mol": -107}
{"reaction": "CC(C)(C)c1ccccc1C1CC1 + O[N+](=O)[O-] -> CC(C)(C)c1cccc([N+](=O)[O-])c1C1CC1 + O", "type": "nitration of the aromatic ring with nitric acid", "reaction_enthalpy_kj_per_mol": -109, "gibbs_energy_of_reaction_kj_per_mol": -102}